**Computed conformers of NC[C@@H]1C[C@@H](SC[C@]2(N)CSC[C@H](S)C2)CSC[C@]1(C=O)NO (gas phase, atoms numbered as in the SMILES, hydrogens last, ±0.1 kcal/mol)**

conformer	shape	ΔE (kcal/mol)
1	H24-N1-C2-C3 -103°; N1-C2-C3-C4 -162°; C4-C5-S6-C7 -63°; C5-S6-C7-C8 -72°; S6-C7-C8-N9 71°; C7 on C8 equatorial; N9 on C8 axial; S14 on C13 equatorial; hydrogen bond O23-H···N1 1.82 Å	0.00
2	H24-N1-C2-C3 -176°; N1-C2-C3-C4 82°; C4-C5-S6-C7 -91°; C5-S6-C7-C8 -86°; S6-C7-C8-N9 57°; C7 on C8 equatorial; N9 on C8 axial; S14 on C13 equatorial; hydrogen bond O23-H···O21 2.01 Å	2.17
3	H24-N1-C2-C3 -67°; N1-C2-C3-C4 -145°; C4-C5-S6-C7 -168°; C5-S6-C7-C8 -122°; S6-C7-C8-N9 59°; C7 on C8 equatorial; N9 on C8 axial; S14 on C13 equatorial; hydrogen bond N1-H···O23 2.08 Å	3.23
4	H24-N1-C2-C3 175°; N1-C2-C3-C4 66°; C4-C5-S6-C7 74°; C5-S6-C7-C8 -165°; S6-C7-C8-N9 -178°; C7 on C8 equatorial; N9 on C8 axial; S14 on C13 equatorial; hydrogen bond N22-H···N1 2.05 Å	3.33
5	H24-N1-C2-C3 -65°; N1-C2-C3-C4 66°; C4-C5-S6-C7 90°; C5-S6-C7-C8 -82°; S6-C7-C8-N9 76°; C7 on C8 equatorial; N9 on C8 axial; S14 on C13 equatorial; hydrogen bond N22-H···N1 2.04 Å	3.80